Distorted molecules, calculated positions (Å) and forces (eV/Å, ±0.009). Atoms in the order of the SMILES, hydrogens last

# CC(C)[C@H]1CC[C@H](CCO)C1

Energy above the relaxed shape: 1.491 eV

atom x y z Fx Fy Fz
C1 0.694 -0.995 -2.772 5.953 0.144 1.917
C2 0.877 0.307 -2.057 0.396 1.654 -0.692
C3 2.130 1.077 -2.514 -0.464 -1.196 -2.181
C4 0.929 0.158 -0.590 -1.732 1.935 2.489
C5 1.044 1.505 0.319 1.293 -0.079 -2.215
C6 0.574 1.103 1.699 -0.276 -1.060 -0.859
C7 -0.657 0.236 1.372 -1.111 1.764 -0.652
C8 -1.154 -0.662 2.459 2.132 1.088 1.702
C9 -2.417 -1.327 2.219 -1.849 -2.169 1.952
O10 -3.498 -0.437 2.072 -2.837 -1.130 -0.992
C11 -0.354 -0.425 0.035 0.307 -2.902 0.010
H12 -0.093 -1.489 -2.433 -3.525 -2.280 1.284
H13 0.671 -0.821 -3.770 -0.226 0.219 -3.080
H14 1.669 -1.653 -2.543 -2.033 1.152 -0.570
H15 0.018 0.934 -2.269 -0.393 0.253 -0.211
H16 2.996 0.491 -2.246 0.470 0.129 0.367
H17 2.215 1.209 -3.635 -0.405 -0.347 1.008
H18 2.140 2.061 -2.136 0.258 0.978 0.794
H19 1.729 -0.479 -0.349 1.308 -0.793 0.508
H20 2.120 1.898 0.266 -1.622 -0.244 0.183
H21 0.316 2.257 -0.135 1.027 -0.707 0.572
H22 0.378 1.976 2.292 -0.220 0.180 0.571
H23 1.281 0.436 2.189 0.418 0.234 0.147
H24 -1.499 0.921 1.172 0.284 0.083 0.080
H25 -1.214 -0.072 3.394 -0.132 -0.078 -0.319
H26 -0.357 -1.386 2.680 -0.329 -0.264 -0.113
H27 -2.648 -2.072 3.057 0.375 1.038 -0.602
H28 -2.337 -1.962 1.396 0.139 -0.917 -1.854
H29 -4.341 -0.994 1.791 2.863 1.818 0.950
H30 -1.213 -0.430 -0.644 0.104 0.378 0.013
H31 -0.183 -1.539 0.222 -0.175 1.119 -0.204

# CO/C=C/C=N\C1CCC1

Energy above the relaxed shape: 0.295 eV

atom x y z Fx Fy Fz
C1 2.604 -1.998 1.545 1.666 -1.544 -0.982
O2 2.172 -1.412 2.733 -0.798 0.474 -0.126
C3 1.066 -0.637 2.588 0.848 0.192 2.384
C4 0.387 -0.351 1.497 -0.144 -0.342 -2.205
C5 -0.776 0.520 1.560 0.359 -0.499 0.237
N6 -1.528 0.880 0.606 -0.634 0.076 -0.324
C7 -1.261 0.391 -0.727 -0.283 1.388 -0.334
C8 -2.222 0.890 -1.849 -1.101 -1.331 0.600
C9 -1.059 1.032 -2.802 0.870 -0.517 1.707
C10 -0.151 1.122 -1.505 0.769 -1.237 -1.386
H11 3.525 -2.615 1.804 -1.183 0.866 -0.308
H12 1.862 -2.696 1.094 0.252 0.531 0.432
H13 2.893 -1.255 0.770 -0.208 -0.268 0.549
H14 0.806 -0.187 3.566 0.052 -0.382 -0.706
H15 0.699 -0.755 0.512 -0.316 0.324 0.823
H16 -1.032 0.846 2.557 -0.110 0.348 0.258
H17 -1.148 -0.682 -0.764 0.088 -0.413 -0.013
H18 -3.064 0.228 -2.101 0.328 0.083 -0.107
H19 -2.657 1.829 -1.576 -0.009 0.668 0.277
H20 -1.052 1.861 -3.444 0.031 1.055 -0.917
H21 -0.858 0.126 -3.337 0.098 -0.438 -0.354
H22 -0.043 2.139 -1.207 -0.049 0.696 0.424
H23 0.853 0.650 -1.553 -0.527 0.271 0.072

# CC(=O)c1ncccc1P(C)C

Energy above the relaxed shape: 2.002 eV

atom x y z Fx Fy Fz
C1 -1.986 2.513 -1.102 -1.652 2.750 -4.281
C2 -0.830 1.604 -1.019 -3.315 0.980 2.592
O3 0.196 1.827 -1.552 2.559 -0.248 -1.404
C4 -1.111 0.560 0.002 7.429 -2.027 -2.868
N5 -2.088 0.654 0.752 -5.073 1.028 1.865
C6 -2.344 -0.299 1.607 0.180 -1.249 3.362
C7 -1.394 -1.332 1.864 -3.835 -1.875 2.232
C8 -0.311 -1.439 1.076 1.705 -0.554 -1.090
C9 -0.079 -0.446 0.151 0.217 0.517 -1.674
P10 1.361 -0.611 -1.082 -1.218 0.022 0.176
C11 2.122 -2.138 -0.469 0.320 -1.396 -4.535
C12 2.581 0.506 -0.379 -3.861 1.455 4.403
H13 -2.894 2.009 -1.517 0.639 -0.002 0.656
H14 -2.321 3.062 -0.226 0.431 -0.318 0.175
H15 -1.771 3.294 -1.986 -0.195 -1.421 2.099
H16 -3.223 -0.174 2.315 1.045 -0.224 -1.214
H17 -1.678 -2.227 2.599 0.635 2.293 -1.518
H18 0.343 -2.312 1.076 -0.217 0.327 0.489
H19 3.074 -2.293 -1.116 -1.346 0.371 1.276
H20 2.322 -2.153 0.522 0.914 -0.062 3.077
H21 1.492 -3.010 -0.749 0.286 0.480 0.286
H22 2.683 0.405 0.762 -0.165 -0.287 -1.441
H23 3.467 0.328 -0.760 4.399 -0.714 -2.128
H24 2.273 1.538 -0.474 0.118 0.158 -0.535

# COCc1ccc(N(C)C)[nH]1

Energy above the relaxed shape: 0.316 eV

atom x y z Fx Fy Fz
C1 0.662 1.342 3.061 0.041 -0.009 0.003
O2 0.359 -0.029 3.212 -0.029 -0.003 -0.014
C3 1.194 -0.852 2.412 0.066 0.019 -0.023
C4 1.025 -0.618 0.954 0.174 0.117 -0.386
C5 1.914 -0.233 -0.014 -0.083 0.266 -1.400
C6 1.234 -0.102 -1.323 -3.116 -2.020 6.656
C7 -0.111 -0.449 -0.982 1.414 0.471 -1.088
N8 -1.231 -0.549 -1.814 -0.083 0.012 0.114
C9 -2.354 0.279 -1.387 -0.001 -0.002 -0.041
C10 -0.908 -0.315 -3.208 -0.028 -0.028 -0.015
N11 -0.206 -0.751 0.351 0.223 0.159 -0.455
H12 0.481 1.682 2.039 0.000 0.008 -0.013
H13 0.020 1.886 3.746 -0.018 0.006 0.013
H14 1.709 1.540 3.312 -0.012 0.000 0.002
H15 0.926 -1.872 2.688 -0.005 -0.010 -0.004
H16 2.249 -0.694 2.665 -0.013 0.000 0.001
H17 2.962 -0.041 0.144 0.049 -0.015 0.120
H18 1.602 0.160 -2.203 1.451 1.027 -3.475
H19 -3.209 0.069 -2.025 -0.014 0.000 -0.004
H20 -2.634 0.045 -0.363 -0.009 -0.002 0.029
H21 -2.118 1.350 -1.447 -0.003 -0.018 -0.006
H22 -1.793 -0.512 -3.810 0.008 0.009 0.005
H23 -0.583 0.717 -3.393 0.014 0.011 0.010
H24 -0.117 -0.993 -3.518 -0.009 0.000 0.013
H25 -1.044 -1.036 0.823 -0.015 0.000 -0.046